**Reaction enthalpies from bond strengths (calculated, gas phase, 298.15 K, bond dissociation enthalpies in kcal/mol, ±0.5 kcal/mol)**

N#CCSC[N+](=O)[O-] + C -> CSCC#N + C[N+](=O)[O-]
Broken: S-C in N#CCSC[N+](=O)[O-] 73.7, C-H in C 104.7
Formed: S-C in CSCC#N 76.2, C-H in C[N+](=O)[O-] 101.0
ΔH = 178.4 - 177.2 = 1.2 kcal/mol